Geometry of C=C/C=C(\C(C)=O)C(=O)OC(C)=O, C9H10O4 (calculated, isolated molecules, Å, at the energy minimum)

Rotational constants (GHz): 1.107, 0.510, 0.377

23
C9H10O4
O -1.4717 0.1137 0.9424
C -2.2483 0.7360 1.9292
C 1.9999 -0.3176 -0.3724
C 0.1686 -0.8744 -2.7122
H -1.7837 -1.0080 -3.5136
H -1.1153 1.9043 3.2851
C -0.2761 -0.4707 -1.3950
C 2.7179 -0.9542 0.7869
O 2.6006 0.0641 -1.3553
H -1.3486 -0.4040 -1.2589
H -2.6525 2.6204 2.7586
H -1.2252 2.6121 1.6818
H -0.4033 -1.4280 -4.6693
H 2.1488 -1.7878 1.1950
O -3.2684 0.2021 2.2291
C -1.7777 2.0636 2.4389
H 3.6944 -1.2852 0.4460
H 2.8332 -0.2219 1.5831
C -0.7210 -1.1186 -3.6850
H 1.2275 -0.9671 -2.8975
C 0.5011 -0.2086 -0.3193
C -0.1100 0.1906 0.9654
O 0.5097 0.5392 1.9370